Reaction enthalpies from bond strengths, calculated (isolated molecules, 298.15 K, bond dissociation enthalpies in kJ/mol, ±2 kJ/mol):

O=C1CC(CO)CCN1CO + S (hydrogen sulfide) → O=C1CC(CO)CCN1S + CO (methanol)
Broken: N-C in O=C1CC(CO)CCN1CO 399.0, S-H in S (hydrogen sulfide) 380.5
Formed: N-S in O=C1CC(CO)CCN1S 288.2, C-H in CO (methanol) 401.6
ΔH = 779.5 - 689.8 = 89.7 kJ/mol

C#CCCC#C + Cl (hydrogen chloride) → C#CCC(Cl)C#C + [H][H] (hydrogen)
Broken: C-H in C#CCCC#C 377.7, Cl-H in Cl (hydrogen chloride) 431.1
Formed: C-Cl in C#CCC(Cl)C#C 295.8, H-H in [H][H] (hydrogen) 435.4
ΔH = 808.8 - 731.2 = 77.6 kJ/mol

CCCNC(=O)CO + ClCl (chlorine) → CCCNC(=O)C(O)Cl + Cl (hydrogen chloride)
Broken: C-H in CCCNC(=O)CO 355.8, Cl-Cl in ClCl (chlorine) 242.0
Formed: C-Cl in CCCNC(=O)C(O)Cl 304.1, H-Cl in Cl (hydrogen chloride) 431.1
ΔH = 597.8 - 735.2 = -137.4 kJ/mol

[N-]=[N+]=NC(=O)c1ccc(C=O)cc1 + ClCl (chlorine) → [N-]=[N+]=NC(=O)c1ccc(C=O)c(Cl)c1 + Cl (hydrogen chloride)
Broken: C-H in [N-]=[N+]=NC(=O)c1ccc(C=O)cc1 475.9, Cl-Cl in ClCl (chlorine) 242.0
Formed: C-Cl in [N-]=[N+]=NC(=O)c1ccc(C=O)c(Cl)c1 398.5, H-Cl in Cl (hydrogen chloride) 431.1
ΔH = 717.9 - 829.6 = -111.7 kJ/mol